Conformers (computed, isolated molecules, atoms numbered as in the SMILES, hydrogens last, ±0.004 eV)

**C1C[C@H]2CNCO[C@H]2C[C@@H]2CCO[C@@H]2C1**

conformer: shape | energy above the lowest (eV)
- 1: C2 on C3 axial; C9 on C8 equatorial | 0.000
- 2: C2 on C3 axial; C9 on C8 equatorial | 0.138
- 3: differs in other angles | 0.350

**C1C[C@H]2CNCOCC[C@H]2N1**

- 1: differs in other angles | 0.000
- 2: differs in other angles | 0.113
- 3: differs in other angles | 0.175
- 4: differs in other angles | 0.236